## Vibrations (calculated, isolated molecules, harmonic)

### COC(=O)[C@@H]1CCC(=O)N1, C6H9NO3

Vibrational wavenumbers, cm⁻¹: 30, 69, 104, 147, 162, 226, 295, 347, 391, 468, 502, 571, 644, 668, 737, 803, 831, 886, 906, 955, 1006, 1042, 1068, 1128, 1180, 1186, 1213, 1222, 1243, 1268, 1296, 1317, 1369, 1413, 1439, 1475, 1480, 1497, 1508, 1509, 1802, 1809, 3068, 3073, 3080, 3094, 3136, 3148, 3152, 3184, 3635
Zero-point energy: 405 kJ/mol
Entropy at 298.15 K (vibrations below 60 cm^-1 counted as 60): 407.8 J/(mol K)
Rotational constants (GHz): 3.143, 0.826, 0.754

### COC[C@@H]1CCC(=O)N1, C6H11NO2

Vibrational wavenumbers, cm⁻¹: 65, 100, 111, 132, 186, 237, 337, 374, 474, 514, 526, 577, 648, 674, 831, 885, 936, 967, 984, 1018, 1075, 1126, 1150, 1164, 1189, 1203, 1231, 1241, 1270, 1280, 1306, 1336, 1352, 1400, 1424, 1456, 1477, 1483, 1501, 1504, 1510, 1522, 1793, 2975, 3000, 3006, 3026, 3055, 3058, 3066, 3124, 3142, 3146, 3643
Zero-point energy: 453 kJ/mol
Entropy at 298.15 K (vibrations below 60 cm^-1 counted as 60): 395.8 J/(mol K)
Rotational constants (GHz): 3.736, 0.875, 0.741

### CP(C)[C@@H]1CCC(=O)N1, C6H12NOP

Vibrational wavenumbers, cm⁻¹: 58, 75, 129, 170, 185, 209, 224, 255, 308, 379, 481, 494, 545, 593, 663, 690, 729, 784, 831, 833, 878, 904, 922, 951, 970, 1004, 1046, 1111, 1166, 1232, 1271, 1285, 1315, 1316, 1332, 1346, 1365, 1421, 1466, 1468, 1475, 1481, 1486, 1503, 1790, 2984, 3026, 3035, 3062, 3065, 3111, 3124, 3128, 3128, 3131, 3141, 3641
Zero-point energy: 465 kJ/mol
Entropy at 298.15 K (vibrations below 60 cm^-1 counted as 60): 417.7 J/(mol K)
Rotational constants (GHz): 2.528, 0.878, 0.797